Geometry and vibrations (calculated, isolated molecules, Å, at the energy minimum)

**CS(=O)(=O)/N=C\C=C\[C@@H]1CO1, C6H9NO3S**

Vibrational wavenumbers, cm⁻¹: 32, 49, 75, 122, 163, 172, 219, 234, 281, 338, 380, 406, 440, 491, 513, 570, 672, 702, 826, 834, 864, 870, 956, 966, 984, 989, 1006, 1096, 1127, 1161, 1168, 1183, 1216, 1270, 1275, 1335, 1362, 1377, 1386, 1436, 1461, 1465, 1527, 1645, 1696, 3072, 3110, 3113, 3152, 3160, 3178, 3190, 3202, 3212
Zero-point energy: 399 kJ/mol
Entropy at 298.15 K (vibrations below 60 cm^-1 counted as 60): 447.3 J/(mol K)
Rotational constants (GHz): 3.112, 0.367, 0.360

20
CS(=O)(=O)/N=C\C=C\[C@@H]1CO1 C6H9NO3S
C 1.1039 1.4572 -3.7548
S 0.5137 1.2911 -2.1102
O -0.8250 1.7928 -2.0478
O 1.5038 1.8072 -1.2142
N 0.4835 -0.3768 -2.0059
C 0.1205 -0.9147 -0.8986
C -0.2881 -0.2755 0.3413
C -0.5763 -1.0303 1.4109
C -0.9553 -0.4742 2.7152
C -0.5562 -1.1597 3.9504
O -1.8916 -1.2545 3.4698
H 2.0842 0.9965 -3.8203
H 0.3980 0.9826 -4.4286
H 1.1643 2.5256 -3.9451
H 0.1237 -2.0033 -0.8879
H -0.3415 0.8033 0.3895
H -0.5280 -2.1129 1.3486
H -1.1268 0.5946 2.7542
H -0.4283 -0.5763 4.8525
H 0.0216 -2.0727 3.8811

**O=C(/C=C(/O)c1ccc(F)cc1)CBr, C10H8BrFO2**

Vibrational wavenumbers, cm⁻¹: 13, 38, 52, 74, 109, 154, 185, 195, 269, 297, 359, 406, 418, 448, 458, 502, 527, 574, 626, 650, 670, 711, 745, 754, 832, 843, 856, 860, 900, 960, 966, 984, 1034, 1071, 1115, 1139, 1178, 1200, 1231, 1258, 1272, 1302, 1324, 1334, 1437, 1443, 1467, 1552, 1635, 1657, 1677, 1742, 3104, 3185, 3189, 3194, 3208, 3220, 3223, 3812
Zero-point energy: 417 kJ/mol
Entropy at 298.15 K (vibrations below 60 cm^-1 counted as 60): 487.7 J/(mol K)
Rotational constants (GHz): 1.150, 0.208, 0.191

22
O=C(/C=C(/O)c1ccc(F)cc1)CBr C10H8BrFO2
O -1.3566 -1.1775 -1.1259
C -1.8388 -1.2845 -0.0136
C -1.4717 -0.4923 1.1601
C -0.4720 0.4100 1.2177
O -0.3937 1.1727 2.3377
C 0.5684 0.6724 0.2056
C 1.3205 -0.3695 -0.3382
C 2.3388 -0.1046 -1.2398
C 2.5852 1.2117 -1.5935
F 3.5660 1.4703 -2.4691
C 1.8600 2.2684 -1.0769
C 0.8493 1.9888 -0.1648
C -2.9491 -2.2930 0.2117
Br -2.3242 -3.6818 1.4203
H -2.0789 -0.6070 2.0478
H 0.4453 1.6421 2.3309
H 1.1037 -1.3881 -0.0530
H 2.9346 -0.8950 -1.6703
H 2.0816 3.2777 -1.3885
H 0.2572 2.7997 0.2384
H -3.8182 -1.8478 0.6874
H -3.2074 -2.7726 -0.7240

**O=C(C[SiH3])SCc1ccccc1, C9H12OSSi**

Vibrational wavenumbers, cm⁻¹: 14, 30, 42, 78, 104, 118, 166, 192, 258, 333, 369, 410, 477, 489, 521, 568, 575, 585, 628, 693, 708, 715, 780, 787, 825, 859, 868, 881, 932, 935, 962, 967, 990, 1007, 1019, 1038, 1051, 1098, 1153, 1171, 1185, 1200, 1211, 1232, 1277, 1333, 1365, 1448, 1456, 1490, 1533, 1633, 1654, 1730, 2259, 2269, 2279, 3057, 3076, 3121, 3139, 3169, 3183, 3192, 3201, 3209
Zero-point energy: 480 kJ/mol
Entropy at 298.15 K (vibrations below 60 cm^-1 counted as 60): 478.4 J/(mol K)
Rotational constants (GHz): 1.116, 0.427, 0.373

24
O=C(C[SiH3])SCc1ccccc1 C9H12OSSi
O -2.0335 -0.5621 -1.1567
C -2.1544 -0.6312 0.0439
C -2.6510 -1.8493 0.7611
Si -1.2949 -3.1593 0.8571
S -1.7141 0.6899 1.1460
C -0.9562 1.8353 -0.0407
C 0.4966 1.5479 -0.2767
C 1.4613 2.0231 0.6119
C 2.8069 1.7466 0.4084
C 3.2033 0.9896 -0.6897
C 2.2477 0.5135 -1.5795
C 0.8999 0.7900 -1.3753
H -2.9806 -1.6020 1.7707
H -3.4893 -2.2624 0.1995
H -0.1182 -2.5977 1.5437
H -1.8150 -4.3081 1.6221
H -0.9267 -3.5900 -0.5016
H -1.5350 1.7544 -0.9581
H -1.0999 2.8250 0.3885
H 1.1549 2.6107 1.4682
H 3.5449 2.1222 1.1030
H 4.2501 0.7744 -0.8503
H 2.5501 -0.0729 -2.4357
H 0.1530 0.4124 -2.0597

**CC/C=C\c1ccc(Cl)cc1, C10H11Cl**

Vibrational wavenumbers, cm⁻¹: 31, 70, 98, 137, 195, 234, 276, 298, 336, 388, 417, 457, 536, 598, 640, 694, 707, 756, 810, 810, 843, 858, 917, 968, 984, 994, 1035, 1046, 1099, 1116, 1120, 1129, 1198, 1217, 1262, 1300, 1312, 1333, 1345, 1415, 1425, 1450, 1488, 1507, 1513, 1531, 1610, 1644, 1694, 3020, 3038, 3084, 3114, 3121, 3134, 3158, 3183, 3200, 3213, 3216
Zero-point energy: 474 kJ/mol
Entropy at 298.15 K (vibrations below 60 cm^-1 counted as 60): 428.6 J/(mol K)
Rotational constants (GHz): 2.491, 0.401, 0.368

22
CC/C=C\c1ccc(Cl)cc1 C10H11Cl
C -2.9893 1.3780 1.0891
C -2.0330 0.2305 0.7774
C -0.8929 0.1969 1.7489
C 0.4068 0.0038 1.4865
C 1.0168 -0.2947 0.1814
C 2.2601 0.2616 -0.1355
C 2.8771 0.0086 -1.3523
C 2.2498 -0.8285 -2.2653
Cl 3.0130 -1.1581 -3.7842
C 1.0279 -1.4165 -1.9716
C 0.4204 -1.1479 -0.7514
H -2.4807 2.3377 1.0039
H -3.3775 1.2950 2.1043
H -3.8359 1.3797 0.4046
H -1.6568 0.3265 -0.2408
H -2.5829 -0.7142 0.8218
H -1.1598 0.3999 2.7814
H 1.1047 0.0974 2.3109
H 2.7479 0.9090 0.5809
H 3.8329 0.4494 -1.5935
H 0.5665 -2.0826 -2.6852
H -0.5151 -1.6315 -0.5114

**NC(=O)[C@@H]1N[C@@H]1Br, C3H5BrN2O**

Vibrational wavenumbers, cm⁻¹: 68, 110, 246, 326, 347, 377, 486, 549, 590, 644, 755, 837, 896, 925, 972, 1076, 1116, 1164, 1182, 1236, 1326, 1373, 1454, 1612, 1776, 3176, 3198, 3536, 3591, 3733
Zero-point energy: 231 kJ/mol
Entropy at 298.15 K (vibrations below 60 cm^-1 counted as 60): 360.1 J/(mol K)
Rotational constants (GHz): 3.022, 1.169, 1.030

12
NC(=O)[C@@H]1N[C@@H]1Br C3H5BrN2O
N -0.1476 -1.6559 0.7452
C 0.0269 -1.1616 -0.4975
O -0.1550 -1.7816 -1.5269
C 0.5050 0.2624 -0.5533
N 0.6382 0.9857 0.7218
C -0.3808 1.3954 -0.2095
Br -2.1995 1.1551 0.3174
H -0.5878 -2.5518 0.8420
H -0.0688 -1.0367 1.5321
H 1.2195 0.4379 -1.3463
H 1.4195 1.6294 0.7264
H -0.2695 2.3217 -0.7514